Bond lengths and angles of CO[C@H]1C=C(C(C)(C)C)C1 (calculated, isolated molecules, atoms numbered as in the SMILES, hydrogens last):

bond: length (Å)
C1-O2: 1.409
O2-C3: 1.406
C3-C4: 1.518
C4=C5: 1.344
C5-C6: 1.495
C6-C7: 1.531
C6-C8: 1.524
C6-C9: 1.531
C5-C10: 1.521
C10-C3: 1.549

angle: value (degrees)
C1-O2-C3: 111.4
O2-C3-C4: 118.2
O2-C3-C10: 112.4
C4-C3-C10: 86.7
C3-C4-C5: 93.3
C4-C5-C6: 134.9
C4-C5-C10: 94.4
C6-C5-C10: 130.7
C5-C6-C7: 108.8
C5-C6-C8: 110.0
C5-C6-C9: 109.0
C7-C6-C8: 109.8
C7-C6-C9: 109.2
C8-C6-C9: 110.0